Geometry, calculated (gas phase, Å, at the energy minimum):

**OB(O)[C@H]1C[C@H]1S, C3H7BO2S**

Rotational constants (GHz): 3.697, 1.475, 1.187

14
OB(O)[C@H]1C[C@H]1S
O -0.290 1.295 2.253
H 1.342 -1.805 -0.738
C 0.133 -0.507 0.586
H 1.918 0.721 -1.774
H -0.985 -2.338 -0.067
O -0.566 1.924 0.014
C 0.630 -0.994 -0.761
C -0.763 -1.318 -0.337
H 0.539 -1.076 1.412
B -0.247 0.968 0.930
H -0.406 1.628 -0.890
S 0.812 0.080 -2.174
H -0.551 2.210 2.377
H -1.566 -0.787 -0.830

**Cc1cccc(/N=C(/N)c2nnn[nH]2)c1B(O)O, C9H11BN6O2**

Rotational constants (GHz): 0.609, 0.339, 0.289

29
Cc1cccc(/N=C(/N)c2nnn[nH]2)c1B(O)O
H -0.119 -3.243 -1.556
O -0.278 -1.481 2.508
N 2.851 2.509 0.687
H 0.274 -3.626 1.747
C -1.155 -1.380 -1.236
H 2.009 2.673 2.803
H 1.097 0.686 -1.166
H -1.515 -2.976 -2.611
C 1.738 1.824 0.520
C -1.128 -2.841 -1.603
N -0.381 1.013 1.508
B -0.306 -1.878 1.209
C -0.749 -0.912 0.036
H -1.731 -3.431 -0.916
H -1.348 2.420 -0.457
H 0.503 2.188 3.538
C -1.694 0.884 -1.928
C -1.295 1.366 -0.692
N 2.925 1.609 -1.293
C -1.609 -0.477 -2.197
H -0.484 -0.537 2.581
N 1.083 2.293 2.728
C -0.803 0.479 0.267
H -1.915 -0.850 -3.165
N 3.562 2.357 -0.454
C 0.716 1.673 1.585
O 0.042 -3.168 0.935
H -2.068 1.565 -2.679
N 1.779 1.262 -0.697

**Cc1cccc(/N=C(\N)c2nnn[nH]2)c1B(O)O, C9H11BN6O2**

Rotational constants (GHz): 0.846, 0.246, 0.204

29
Cc1cccc(/N=C(\N)c2nnn[nH]2)c1B(O)O
H -2.394 -1.052 -3.366
H -1.059 -2.429 0.459
B -0.030 2.062 -0.639
C -1.456 1.418 -3.289
N 1.676 -1.923 0.826
C 1.681 -0.704 2.850
O 0.346 2.399 0.624
H -2.054 1.017 -4.105
H 2.537 -2.303 1.178
H 0.368 0.700 3.747
O 0.114 3.008 -1.612
N 2.936 -0.752 4.570
C 1.084 -0.935 1.528
C -1.788 -1.886 -1.490
C -1.121 -1.659 -0.299
C -0.631 0.642 -0.993
H 0.487 3.810 -1.237
N 1.992 0.082 4.852
H -0.488 1.722 -3.680
N 1.193 0.124 3.778
H -2.248 -2.847 -1.679
C -0.544 -0.411 -0.057
H 0.243 1.626 1.201
N 0.086 -0.193 1.200
N 2.770 -1.265 3.322
H -1.937 2.319 -2.914
C -1.306 0.381 -2.208
H 1.413 -2.078 -0.131
C -1.871 -0.874 -2.436

**CC(=O)N[C@]1(/N=C\c2ccccc2)OCCN1[Si](C)(C)C, C15H23N3O2Si**

Rotational constants (GHz): 0.485, 0.248, 0.212

44
CC(=O)N[C@]1(/N=C\c2ccccc2)OCCN1[Si](C)(C)C
H 1.265 2.394 -2.435
C -2.249 -1.212 -0.061
H 3.185 -0.795 -0.351
H -0.822 0.173 -2.963
H 3.040 -1.388 -2.002
C 0.019 -0.504 -2.814
H -3.057 -1.767 -0.537
C 2.476 -1.159 -1.096
C -0.520 3.206 -0.440
O 0.421 3.282 0.330
H -1.642 4.119 -2.070
N 0.257 0.293 0.008
C -0.563 -2.980 0.417
H 0.867 -4.499 0.910
H -0.967 -2.499 4.223
N -1.231 2.064 -0.643
H -0.387 -1.491 -2.594
C 1.986 1.676 -2.041
H -2.254 -1.084 2.653
C 0.182 -3.756 1.296
H 0.572 -0.567 -3.754
H 0.619 -4.189 3.354
N -2.144 0.001 -0.424
C -1.576 -1.837 2.278
C 0.043 -3.581 2.670
H -2.082 2.100 -1.177
H 1.879 0.753 1.291
C -0.845 -2.629 3.157
C -0.975 4.393 -1.256
C -1.428 -1.999 0.902
H 2.519 2.162 -1.224
H -0.239 0.536 3.156
Si 1.155 0.106 -1.467
H 2.043 -2.087 -0.720
C -1.060 0.837 0.127
C -0.061 1.032 2.204
H -1.489 5.090 -0.595
H 0.270 2.055 2.360
C 0.906 0.259 1.314
H 2.702 1.452 -2.835
H -0.458 -3.122 -0.651
O -1.298 1.037 1.490
H 1.039 -0.770 1.660
H -0.096 4.894 -1.652

**O=C(Cc1cnc2nnccc2n1)C1CCCC1, C13H14N4O**

Rotational constants (GHz): 1.186, 0.189, 0.177

32
O=C(Cc1cnc2nnccc2n1)C1CCCC1
H -0.186 3.188 1.696
H -2.245 2.244 0.074
C 0.044 3.596 0.713
H -0.284 2.871 -2.174
O 0.053 0.865 1.551
H 1.397 0.168 -1.261
C -1.813 2.932 -0.654
C 1.138 -1.321 0.229
H -0.734 1.268 -1.606
C 0.535 -3.793 1.078
C 0.519 2.446 -0.199
C 1.466 -1.792 1.546
H 2.527 0.305 0.082
N -0.379 -5.870 0.724
N 0.508 -2.073 -0.634
H 1.483 2.652 -0.665
N 1.187 -2.991 1.970
H 1.972 -1.123 2.231
H -1.913 4.585 0.790
H -0.984 4.916 -0.670
C 1.491 0.072 -0.180
C -0.744 -5.474 -0.524
C 0.192 -3.333 -0.205
N 0.249 -5.047 1.515
H -2.581 3.181 -1.384
C 0.627 1.119 0.517
H 0.814 4.355 0.835
C -0.485 -4.229 -1.037
H -0.781 -3.936 -2.034
H -1.262 -6.231 -1.095
C -0.579 2.301 -1.293
C -1.232 4.146 0.064

**C1CC[C@]23CCSC[C@H]2SCC[C@@H]3C1, C12H20S2**

Rotational constants (GHz): 0.746, 0.526, 0.381

34
C1CC[C@]23CCSC[C@H]2SCC[C@@H]3C1
H 0.177 -0.551 2.489
H 1.174 0.876 2.732
C 0.365 0.758 0.761
C -1.298 -0.993 -0.000
H 0.633 -2.012 -1.347
H -1.610 -1.600 -0.856
H -0.656 -1.016 -2.973
H -1.089 2.292 0.293
H 1.163 1.405 0.375
H 3.046 -1.260 -1.643
C -2.043 0.847 1.565
H -1.820 0.289 2.476
H -1.343 1.042 -1.600
S 1.638 -0.331 -3.301
C -0.820 1.656 1.139
H 0.333 1.540 -1.641
S 1.752 -2.135 0.665
C 1.083 -1.215 -0.749
H -1.034 -1.697 0.792
H -0.499 0.532 -3.791
C 2.161 -0.747 1.739
C -0.124 -0.065 -2.962
C -0.322 0.665 -1.644
C -2.463 -0.122 0.465
H -2.869 0.448 -0.375
H 2.556 -1.190 2.652
H -3.274 -0.763 0.814
H -0.512 2.326 1.945
H 2.953 -0.146 1.289
H 2.527 0.355 -1.157
C 0.926 0.086 2.016
C 2.193 -0.589 -1.588
C -0.037 -0.203 -0.388
H -2.866 1.520 1.808